**Heats of reaction (calculated, gas phase, 298.15 K, machine-learned potential, ±4 kJ/mol)**

| reaction | heat of reaction (kJ/mol) |
| --- | --- |
| O=C(C=CCCc1ccccc1)CCO + ClCl = O=C(C=CCCc1ccccc1)C(Cl)CO + Cl | -114 |
| O=C(C=CCCc1ccccc1)CCO + C = CC(=O)C=CCCc1ccccc1 + CCO | 20 |
| O=C(C=CCCc1ccccc1)CCO + [H][H] = O=C(CCO)CCCCc1ccccc1 | -111 |
| O=C(C=CCCc1ccccc1)CCO + O = O=C(CCO)C(O)CCCc1ccccc1 | -33 |
| O=C(C=CCCc1ccccc1)CCO + CN = CN=C(C=CCCc1ccccc1)CCO + O | -7 |
| O=C(C=CCCc1ccccc1)CCO + Cl = O=C(CCO)CC(Cl)CCc1ccccc1 | -56 |
| O=C(C=CCCc1ccccc1)CCO + Cl = O=C(CCO)C(Cl)CCCc1ccccc1 | -44 |
| O=C(C=CCCc1ccccc1)CCO + Br = O=C(CCO)C(Br)CCCc1ccccc1 | -54 |